Bonds broken and formed (calculated, isolated molecules, 298.15 K, bond dissociation enthalpies in kJ/mol, from a machine-learned potential, ±2 kJ/mol):

CC(=O)OCNCC(C)(C)C + Br -> CC(C)(C)CNCBr + CC(=O)O: ΔH -15 kJ/mol
  broken: C-O in CC(=O)OCNCC(C)(C)C 366, Br-H in Br 365
  formed: C-Br in CC(C)(C)CNCBr 289, O-H in CC(=O)O 457

N#CCC1CC1C(F)F + CCl -> CC#N + FC(F)C1CC1CCl: ΔH -12 kJ/mol
  broken: C-C in N#CCC1CC1C(F)F 494, C-Cl in CCl 350
  formed: C-C in CC#N 512, C-Cl in FC(F)C1CC1CCl 344